Relaxed molecules: computed positions (Å); atoms in the order of the SMILES, hydrogens last

## N#CCC[C@H](O)[C@H](O)F

atom  x (Å)   y (Å)   z (Å)
N1    1.616   -3.063  0.476
C2    0.778   -2.529  -0.115
C3    -0.255  -1.803  -0.856
C4    0.063   -0.309  -0.932
C5    0.018   0.351   0.434
O6    -1.275  0.272   1.021
C7    0.437   1.810   0.391
O8    0.364   2.405   1.618
F9    -0.438  2.448   -0.495
H10   -1.210  -1.959  -0.357
H11   -0.324  -2.232  -1.855
H12   -0.661  0.177   -1.587
H13   1.050   -0.162  -1.373
H14   0.685   -0.166  1.125
H15   -1.876  0.760   0.448
H16   1.441   1.954   -0.003
H17   -0.412  2.045   2.062

Triple bond: N1#C2

Angles: N1–C2–C3 178°, C2–C3–C4 111°, C3–C4–C5 112°, C4–C5–O6 112°, C4–C5–C7 113°, O6–C5–C7 108°, C5–C7–O8 112°, C5–C7–F9 106°, O8–C7–F9 110°

C5 [C@H]: H14, O6, C7 anticlockwise seen from C4
C7 [C@H]: H16, O8, F9 anticlockwise seen from C5

## C[C@H](CCF)OC(=O)C[C@@H]1CO1

atom  x (Å)   y (Å)   z (Å)
C1    1.964   -1.363  1.047
C2    1.176   -1.268  -0.240
C3    2.062   -1.234  -1.469
C4    1.288   -1.171  -2.760
F5    0.496   -2.307  -2.886
O6    0.427   -0.028  -0.260
C7    -0.736  -0.031  0.414
O8    -1.163  -0.974  1.028
C9    -1.447  1.291   0.264
C10   -2.435  1.514   1.368
C11   -2.783  2.865   1.797
O12   -1.896  2.055   2.574
H13   2.651   -0.521  1.132
H14   1.295   -1.364  1.904
H15   2.543   -2.286  1.062
H16   0.462   -2.087  -0.309
H17   2.723   -0.365  -1.414
H18   2.690   -2.127  -1.469
H19   1.954   -1.139  -3.622
H20   0.624   -0.308  -2.782
H21   -1.959  1.273   -0.702
H22   -0.717  2.098   0.236
H23   -3.151  0.717   1.526
H24   -2.315  3.713   1.311
H25   -3.748  3.049   2.250

Double bond: C7=O8

Angles: C1–C2–C3 113°, C1–C2–O6 110°, C3–C2–O6 106°, C2–C3–C4 113°, C3–C4–F5 110°, C2–O6–C7 116°, O6–C7–O8 124°, O6–C7–C9 111°, O8–C7–C9 125°, C7–C9–C10 112°, C9–C10–C11 121°, C9–C10–O12 115°, C11–C10–O12 59°, C10–C11–O12 59°, C10–O12–C11 61°

C2 [C@H]: H16, C3, O6 anticlockwise seen from C1

## CSCC(O)(O)C#N

atom  x (Å)   y (Å)   z (Å)
C1    1.578   -1.583  -0.714
S2    0.460   -0.558  -1.689
C3    -0.871  -0.262  -0.515
C4    -0.562  0.882   0.454
O5    0.385   0.405   1.371
O6    -0.124  2.027   -0.199
C7    -1.809  1.263   1.171
N8    -2.784  1.500   1.744
H9    2.375   -1.887  -1.389
H10   1.054   -2.468  -0.361
H11   1.988   -1.031  0.124
H12   -1.097  -1.168  0.044
H13   -1.741  0.015   -1.106
H14   0.639   1.143   1.933
H15   0.508   1.719   -0.867

Triple bond: C7#N8

Angles: C1–S2–C3 101°, S2–C3–C4 113°, C3–C4–O5 107°, C3–C4–O6 112°, C3–C4–C7 109°, O5–C4–O6 112°, O5–C4–C7 110°, O6–C4–C7 106°, C4–C7–N8 177°